**Conformers of C=C(/C=C\S)CCl, computed (gas phase, atoms numbered as in the SMILES, hydrogens last, from a machine-learned potential, ±0.1 kcal/mol)**

conformer	shape	energy above the lowest (kcal/mol)
1	C1-C2-C3-C4 -35°; C3-C4-S5-H12 -167°; C1-C2-C6-Cl7 -115°	0.00
2	C1-C2-C3-C4 -47°; C3-C4-S5-H12 -7°; C1-C2-C6-Cl7 117°	0.53
3	C1-C2-C3-C4 48°; C3-C4-S5-H12 5°; C1-C2-C6-Cl7 115°	0.56
4	C1-C2-C3-C4 175°; C3-C4-S5-H12 -159°; C1-C2-C6-Cl7 107°	0.59
5	C1-C2-C3-C4 -180°; C3-C4-S5-H12 178°; C1-C2-C6-Cl7 -1°	0.82